Calculated positions (Å) and forces (kJ/mol/Å, ±0.9), distorted molecules. Atoms in the order of the SMILES, hydrogens last

CC[C@@H]1C[C@H]1c1ccco1:

Energy above the relaxed shape: 834.6 kJ/mol

atom x y z Fx Fy Fz
C1 -1.318 -0.122 2.385 -648.5 -743.4 1109.7
C2 -0.032 -0.020 2.333 969.0 269.2 769.9
C3 0.473 -0.342 1.128 324.7 -375.5 -885.4
C4 1.854 0.246 0.288 -729.5 312.3 529.2
C5 0.472 0.722 -0.182 478.9 -155.4 860.6
C6 0.155 0.430 -1.402 -332.1 -323.8 -617.9
C7 0.812 -0.283 -2.473 434.0 304.8 583.0
C8 -0.130 -0.623 -3.323 -526.3 176.4 -667.7
C9 -1.300 0.092 -2.946 -195.1 -243.4 167.9
O10 -1.295 0.448 -1.587 377.0 36.5 -337.8
H11 -1.868 0.373 1.902 -681.9 680.3 -800.4
H12 -1.845 0.270 3.430 166.8 -88.8 -156.3
H13 -1.773 -1.151 2.423 71.3 55.4 -54.5
H14 0.491 -0.742 3.336 -108.2 173.9 -280.9
H15 0.287 1.017 2.696 -9.2 -94.7 -57.9
H16 0.064 -1.508 0.894 153.4 305.6 -26.2
H17 2.346 0.868 0.962 92.8 113.2 64.7
H18 2.355 -0.422 -0.124 397.5 -555.6 -377.4
H19 0.438 1.596 0.350 -128.5 271.7 20.3
H20 1.983 -0.275 -2.439 -253.7 -48.8 -42.5
H21 -0.138 -0.704 -4.500 64.6 -66.7 246.3
H22 -2.350 0.041 -3.271 83.2 -3.3 -46.9

OB(O)[C@@H]1N[C@H]1Cc1ccccc1:

Energy above the relaxed shape: 21.6 kJ/mol

atom x y z Fx Fy Fz
O1 -0.116 -2.467 -3.051 1.2 1.1 -0.4
B2 0.840 -1.511 -3.229 -5.9 4.7 -4.5
O3 1.301 -1.288 -4.495 5.8 2.5 -4.9
C4 1.329 -0.737 -1.973 -40.1 -52.1 35.8
N5 1.139 -1.445 -0.644 251.2 513.1 34.3
C6 0.308 -0.268 -0.985 10.2 -86.8 -1.9
C7 0.522 1.007 -0.211 9.1 -18.9 16.7
C8 -0.199 0.981 1.112 3.4 -1.0 1.2
C9 0.272 0.174 2.150 -1.3 0.8 0.3
C10 -0.405 0.117 3.362 2.3 0.8 -4.7
C11 -1.563 0.865 3.554 -4.3 1.7 2.4
C12 -2.040 1.669 2.526 5.2 -2.9 -1.5
C13 -1.359 1.724 1.313 -3.2 3.2 -1.4
H14 -0.373 -2.882 -3.876 0.3 0.5 -0.8
H15 1.978 -0.612 -4.538 -3.8 -3.4 -0.3
H16 2.226 -0.130 -2.037 7.0 -13.9 17.5
H17 0.676 -2.247 -0.758 -232.5 -356.7 -80.4
H18 -0.724 -0.512 -1.208 -4.1 11.9 -8.4
H19 1.595 1.128 -0.053 0.4 1.9 1.8
H20 0.173 1.856 -0.804 0.5 -5.2 -3.4
H21 1.168 -0.413 1.995 -1.4 0.0 -0.4
H22 -0.029 -0.510 4.157 0.8 -1.4 2.3
H23 -2.089 0.821 4.498 1.0 -0.1 -1.5
H24 -2.937 2.255 2.667 -2.6 1.5 0.6
H25 -1.732 2.355 0.515 0.7 -1.3 1.7

NCC=C=CCc1ccc([N+](=O)[O-])cc1:

Energy above the relaxed shape: 300.7 kJ/mol

atom x y z Fx Fy Fz
N1 -2.804 -4.089 0.924 -84.5 -62.5 -239.0
C2 -2.575 -2.879 0.187 -125.0 130.7 300.7
C3 -1.593 -3.048 -0.828 270.1 33.2 -115.0
C4 -0.515 -2.301 -0.902 501.0 247.1 3.8
C5 0.738 -1.563 -0.952 -884.4 -180.7 -229.5
C6 0.815 -0.325 -1.722 -306.6 234.3 48.1
C7 1.055 0.918 -0.806 -792.3 -323.5 -11.9
C8 2.149 1.593 -0.719 435.9 -406.8 -474.5
C9 2.305 2.560 0.092 511.1 619.7 419.5
C10 1.340 3.033 0.925 -205.8 -28.4 -42.4
N11 1.574 4.156 1.807 -629.5 -110.7 63.3
O12 2.587 4.661 1.885 711.6 234.2 -16.3
O13 0.598 4.595 2.442 -57.4 -83.1 -25.8
C14 0.048 2.515 0.811 65.2 -274.8 -129.1
C15 -0.096 1.341 -0.061 258.4 304.1 145.1
H16 -3.508 -3.989 1.579 -179.8 34.0 116.6
H17 -2.035 -4.314 1.434 276.4 -88.9 149.5
H18 -2.342 -2.045 0.929 9.7 -50.2 -125.1
H19 -3.501 -2.635 -0.253 -118.0 46.6 -59.1
H20 -1.623 -3.877 -1.507 -45.5 -36.2 -26.7
H21 1.503 -1.843 -0.420 377.5 -173.8 280.2
H22 -0.201 -0.165 -2.311 208.2 -24.4 110.0
H23 1.591 -0.285 -2.392 180.7 -36.8 -181.8
H24 2.953 1.112 -1.345 -25.6 123.2 75.5
H25 3.357 3.041 0.202 -189.8 -70.5 -21.1
H26 -0.738 2.836 1.450 -46.2 30.8 17.4
H27 -1.028 0.873 -0.058 -115.9 -86.7 -32.6

N#CC/C=C/C=C\C=C/C=O:

Energy above the relaxed shape: 130.4 kJ/mol

atom x y z Fx Fy Fz
N1 -1.348 1.242 -3.602 -288.4 -304.3 236.9
C2 -2.072 0.500 -2.983 330.2 362.4 -257.1
C3 -2.896 -0.332 -2.128 -63.0 -9.8 -216.0
C4 -2.269 -0.643 -0.856 -88.5 -225.7 289.3
C5 -1.041 -0.311 -0.419 -134.5 -53.3 -14.5
C6 -0.492 -0.675 0.869 -791.3 -286.5 -256.9
C7 0.612 -0.344 1.313 802.4 218.9 481.6
C8 1.651 0.540 0.693 -453.9 -195.2 -303.4
C9 2.850 0.779 1.085 361.5 155.2 246.7
C10 3.395 0.433 2.447 103.3 -52.0 13.8
O11 4.528 0.766 2.821 -206.9 -42.5 -60.0
H12 -3.179 -1.189 -2.796 29.6 15.9 98.3
H13 -3.834 0.189 -1.986 -27.5 20.3 17.6
H14 -2.979 -1.294 -0.178 152.9 129.3 -110.2
H15 -0.455 0.232 -1.084 98.6 96.4 -99.3
H16 -1.223 -1.350 1.408 117.9 78.7 -16.5
H17 0.907 -0.691 2.346 -47.0 23.6 -116.6
H18 1.366 0.795 -0.365 44.9 26.6 116.7
H19 3.504 1.457 0.532 -11.4 -43.9 -3.4
H20 2.744 -0.253 3.088 71.0 85.6 -47.1

CC(=O)O[C@@H]1CC[C@@H](C(=O)O)C1=O:

Energy above the relaxed shape: 137.1 kJ/mol

atom x y z Fx Fy Fz
C1 1.502 -1.199 -3.202 -84.8 205.9 142.2
C2 0.842 -0.902 -1.844 516.7 539.9 -425.2
O3 0.168 -1.515 -1.193 -494.9 -513.4 414.8
O4 1.239 0.368 -1.430 42.8 39.2 -175.8
C5 0.707 0.869 -0.251 -12.5 -478.8 137.9
C6 1.367 0.130 1.028 -304.1 120.1 -103.6
C7 0.170 0.262 2.021 271.8 55.8 407.9
C8 -1.104 0.106 1.299 112.9 -127.2 -133.4
C9 -2.300 0.627 1.950 -81.7 21.4 -205.0
O10 -2.366 0.825 3.100 -28.7 50.8 274.9
O11 -3.332 0.824 1.129 -124.1 32.0 142.9
C12 -0.796 0.642 -0.086 -258.7 -68.7 -163.0
O13 -1.702 0.763 -0.942 245.3 21.0 132.2
H14 2.556 -1.102 -3.066 66.2 -22.9 -2.3
H15 1.196 -0.413 -3.904 -2.3 -34.4 14.7
H16 1.173 -2.141 -3.481 -27.0 -164.3 -77.2
H17 0.875 1.859 -0.197 77.6 333.4 0.0
H18 2.269 0.642 1.285 43.0 5.0 44.3
H19 1.492 -0.920 0.829 38.0 -21.1 -35.1
H20 0.337 -0.502 2.911 -60.7 155.7 -168.2
H21 0.204 1.310 2.524 -8.8 -162.5 -73.6
H22 -1.303 -0.978 1.180 4.3 34.9 -35.6
H23 -3.120 0.722 0.213 69.6 -21.7 -114.1

C=C[C@@H](C)O/C=C/CCl:

Energy above the relaxed shape: 20.1 kJ/mol

atom x y z Fx Fy Fz
C1 2.085 1.060 0.698 -109.9 74.4 -65.5
C2 0.832 1.458 0.387 61.4 -29.3 20.1
C3 -0.411 0.763 0.890 84.4 8.1 -48.4
C4 -1.124 1.583 1.897 -176.0 196.9 -55.1
O5 -1.332 0.516 -0.185 7.7 68.3 59.2
C6 -1.049 -0.463 -1.042 36.3 -153.2 -5.3
C7 -0.010 -1.340 -1.011 -147.8 90.8 -107.6
C8 0.076 -2.401 -2.028 -72.6 -30.7 7.7
Cl9 -0.050 -4.042 -1.274 -9.5 -6.5 4.8
H10 2.927 1.621 0.322 9.5 -6.2 12.7
H11 2.263 0.183 1.288 9.3 -28.5 20.0
H12 0.665 2.354 -0.217 5.5 -27.6 15.0
H13 -0.133 -0.163 1.367 13.2 -63.9 -8.3
H14 -1.434 2.570 1.414 35.3 -109.6 53.9
H15 -2.068 1.092 2.179 43.0 11.1 15.2
H16 -0.528 1.855 2.759 15.1 -31.4 9.4
H17 -1.881 -0.598 -1.737 37.1 7.5 2.3
H18 0.799 -1.234 -0.360 92.4 13.7 95.1
H19 -0.728 -2.329 -2.755 -5.6 -4.4 3.5
H20 1.000 -2.456 -2.552 71.4 20.3 -28.7

CCC(O)(O)CCCO:

Energy above the relaxed shape: 186.0 kJ/mol

atom x y z Fx Fy Fz
C1 -0.325 -0.331 -2.795 -26.8 139.2 33.4
C2 -0.964 -0.966 -1.562 -184.9 218.5 -65.9
C3 -0.370 -0.568 -0.252 236.2 7.0 148.6
O4 -1.104 -1.235 0.700 66.2 2.9 251.9
O5 1.060 -1.102 -0.204 -112.2 -41.6 -41.2
C6 -0.163 0.970 0.054 -511.3 -176.1 -269.0
C7 -0.140 1.435 1.414 -47.7 -275.3 431.2
C8 1.066 0.925 2.235 29.2 -257.0 -581.0
O9 1.160 -0.481 2.368 -240.0 166.3 565.0
H10 -0.794 -0.675 -3.753 53.9 47.4 91.4
H11 -0.313 0.814 -2.686 -57.2 -154.5 -46.5
H12 0.724 -0.539 -2.738 63.0 -51.0 -49.5
H13 -2.065 -0.700 -1.518 108.5 -19.4 0.5
H14 -0.944 -2.013 -1.574 16.4 -154.2 -24.1
H15 -0.641 -1.119 1.617 -95.8 -9.9 -222.1
H16 1.004 -2.071 -0.350 -10.6 86.0 2.4
H17 -1.194 1.388 -0.383 215.1 -44.5 37.7
H18 0.622 1.237 -0.560 161.6 104.3 -104.3
H19 -1.066 1.003 2.070 162.8 126.7 -173.6
H20 -0.102 2.484 1.475 -31.6 136.3 4.8
H21 1.083 1.361 3.104 -3.9 182.1 491.7
H22 1.980 1.139 1.738 79.7 107.4 -63.4
H23 1.380 -0.987 1.670 129.6 -140.8 -418.1

NC(=O)CC(=O)/N=C\[SiH3]:

Energy above the relaxed shape: 364.8 kJ/mol

atom x y z Fx Fy Fz
N1 1.281 -2.170 1.017 84.2 -119.2 -87.6
C2 1.915 -1.108 0.464 560.1 76.5 386.3
O3 3.182 -1.109 0.265 -297.0 -75.1 -106.1
C4 1.489 0.341 0.879 -148.0 -45.3 -618.7
C5 -0.014 0.516 0.656 229.2 -460.9 395.2
O6 -0.755 -0.343 1.131 -27.6 -83.6 -12.1
N7 -0.509 1.609 0.279 371.6 445.0 333.0
C8 -1.259 1.770 -0.602 -689.0 322.9 -757.6
Si9 -2.146 0.150 -1.647 94.0 189.0 312.2
H10 0.362 -1.874 1.332 -21.5 -98.6 21.6
H11 1.803 -3.137 1.108 -173.5 291.2 -34.1
H12 1.718 0.754 1.776 73.1 2.3 314.8
H13 2.117 0.976 0.184 -94.4 -55.6 42.3
H14 -1.637 3.053 -0.870 75.4 -360.0 77.0
H15 -1.051 -0.796 -1.762 0.0 -45.8 -17.5
H16 -3.236 -0.187 -0.633 42.4 -2.8 -105.8
H17 -2.387 0.912 -2.799 -79.1 19.9 -142.8